## Electron affinities of radicals, calculated (gas phase, 298.15 K, ±0.5 kcal/mol)

radical,anion,electron affinity (kcal/mol)
[O]CC(Cl)CCc1ccccc1,[O-]CC(Cl)CCc1ccccc1,58.8
[O]c1cccc2cc(F)[nH]c12,[O-]c1cccc2cc(F)[nH]c12,52.1
Oc1cccc2c1[N]C(F)=C2,Oc1cccc2cc(F)[n-]c12,63.5
[O]C(=O)c1c[nH]c2cc(Br)ccc12,O=C([O-])c1c[nH]c2cc(Br)ccc12,84.4
O=C(O)C1=C[N]c2cc(Br)ccc21,O=C(O)c1c[n-]c2cc(Br)ccc12,78.1
[CH2]C(=O)C1c2cccnc2CCC1(F)Cl,[CH2-]C(=O)C1c2cccnc2CCC1(F)Cl,59.0
C=CN1CC[C](C=O)CC1,C=CN1CC[C-](C=O)CC1,42.2
[NH]C(O)C(=O)OCO,[NH-]C(O)C(=O)OCO,46.0
N[C](O)C(=O)OCO,N[C-](O)C(=O)OCO,26.8
NC([O])C(=O)OCO,NC([O-])C(=O)OCO,63.5
[CH2]C(=O)OC=Cc1cccc(N)c1,[CH2-]C(=O)OC=Cc1cccc(N)c1,55.5
CC(=O)OC=Cc1cccc([NH])c1,CC(=O)OC=Cc1cccc([NH-])c1,42.0
[C]#CCC(=CC=C)C(=O)[Si](C)(C)C,[C-]#CCC(=CC=C)C(=O)[Si](C)(C)C,77.5